**Geometry, computed (isolated molecules, Å, at the energy minimum)**

CC(=O)N[C@@H]1CO[C@@H](Cc2ccccc2)C1, C13H17NO2

Rotational constants (GHz): 1.316, 0.251, 0.241

33
CC(=O)N[C@@H]1CO[C@@H](Cc2ccccc2)C1 C13H17NO2
C -3.423 1.670 -0.740
C 0.533 0.929 0.920
C -0.235 -1.244 0.545
H -2.072 -1.435 -2.582
C -2.332 -0.490 -0.675
O 3.667 1.680 1.105
O -0.249 -0.138 1.453
C 4.661 -0.217 2.173
H 4.505 0.075 3.210
C -2.446 -0.561 -2.063
H 1.983 0.945 -0.698
H -2.749 0.703 1.055
H -1.615 -2.497 -0.503
C 0.720 -0.851 -0.589
H -3.986 2.393 -2.684
H 2.611 -1.274 1.082
C -3.525 1.591 -2.126
H 5.648 0.126 1.875
C 1.566 0.254 0.031
H -3.805 2.537 -0.219
H 0.980 1.478 1.744
H -2.234 -1.819 0.997
C 3.632 0.480 1.318
N 2.660 -0.313 0.797
H 4.614 -1.301 2.099
H -3.120 0.395 -3.862
H 0.161 -0.439 -1.428
C -2.833 0.638 -0.021
C -1.657 -1.587 0.100
H 0.157 -2.106 1.096
C -3.038 0.470 -2.786
H -0.093 1.601 0.326
H 1.314 -1.690 -0.949

CC(=O)N[C@@H]1CO[C@H](Cc2ccccc2)C1, C13H17NO2

Rotational constants (GHz): 0.634, 0.567, 0.377

33
CC(=O)N[C@@H]1CO[C@H](Cc2ccccc2)C1 C13H17NO2
C 1.222 -0.247 1.321
H -0.195 2.963 -1.437
H -1.186 0.367 -0.065
C 1.779 2.062 0.830
H 2.448 -1.897 0.736
H -0.805 1.897 3.011
C 2.004 0.699 0.658
C 0.456 -2.345 0.120
O -0.862 -2.230 0.664
H -1.829 3.122 -2.075
H 0.698 -3.409 0.027
H -0.403 -0.520 2.692
C -1.755 -2.172 -0.438
H 1.071 -0.856 -1.391
C 0.396 -1.702 -1.282
C 1.437 -1.718 1.106
N -1.269 0.133 -1.042
C -1.195 2.533 -1.418
H -1.573 2.574 -0.399
H 0.643 -2.434 -2.049
H 1.338 -2.249 2.054
H 0.587 3.557 1.809
H -1.888 -3.167 -0.879
C -1.119 1.128 -1.960
H 2.801 0.367 0.006
O -0.945 0.900 -3.146
C 0.764 2.499 1.673
H -1.428 -1.355 -2.444
C 0.209 0.204 2.171
C -1.066 -1.249 -1.425
H 2.398 2.779 0.310
C -0.020 1.565 2.345
H -2.713 -1.800 -0.083

CC(=O)N[C@@H]1CO[C@@H](Cl)C1, C6H10ClNO2

Rotational constants (GHz): 3.015, 0.537, 0.525

20
CC(=O)N[C@@H]1CO[C@@H](Cl)C1 C6H10ClNO2
H -1.952 0.561 1.653
H -0.053 -2.405 0.043
N 0.564 0.769 -0.051
H -1.949 0.970 -0.078
C -1.722 0.195 0.658
C -0.403 -1.498 -0.444
H 3.546 1.850 -0.006
H -3.532 -0.873 -0.050
H 3.137 1.463 -1.671
H 0.124 -1.359 -1.382
C 2.719 1.709 -0.698
O 2.373 -0.561 -0.020
C -2.511 -1.039 0.270
Cl -2.644 -2.144 1.719
O -1.804 -1.630 -0.747
H 2.150 2.633 -0.777
H 0.205 1.702 -0.131
C -0.277 -0.279 0.491
H 0.138 -0.605 1.443
C 1.893 0.541 -0.223

CC(=O)N[C@@H]1CO[C@H](Cl)C1, C6H10ClNO2

Rotational constants (GHz): 1.924, 0.746, 0.622

20
CC(=O)N[C@@H]1CO[C@H](Cl)C1 C6H10ClNO2
H -0.168 -1.287 0.250
H -0.126 -2.323 -2.917
C -0.420 0.874 1.704
C -0.733 -0.739 -1.642
H -1.038 0.093 2.135
C -0.346 0.821 0.177
O -0.897 0.185 -2.421
C 1.040 0.797 2.102
H -1.115 1.426 -0.295
H -1.810 -2.391 -2.418
H 1.612 0.765 -0.784
H 1.003 2.413 -0.522
C -0.799 -2.181 -2.075
C 1.048 1.408 -0.111
H 1.294 1.167 3.088
O 1.733 1.501 1.154
H -0.796 1.846 2.021
N -0.513 -0.530 -0.315
Cl 1.573 -0.968 2.147
H -0.542 -2.876 -1.279